Bond strengths, calculated (isolated molecules, 298.15 K, ±0.02 eV):

**c1cn[nH]c1**

{"bond": "N-H", "radicals_formed": "C1=C[N]N=C1 + [H]", "bond_dissociation_enthalpy_ev": 4.722}
{"bond": "C-H", "radicals_formed": "[c]1cc[nH]n1 + [H]", "bond_dissociation_enthalpy_ev": 5.094}
{"bond": "C-H", "radicals_formed": "[c]1ccn[nH]1 + [H]", "bond_dissociation_enthalpy_ev": 5.189}
{"bond": "C-H", "radicals_formed": "[c]1cn[nH]c1 + [H]", "bond_dissociation_enthalpy_ev": 5.234}

**CSCC(=O)NCF**

{"bond": "C-S", "radicals_formed": "C[S] + [CH2]C(=O)NCF", "bond_dissociation_enthalpy_ev": 3.084}
{"bond": "C-S", "radicals_formed": "[CH3] + O=C(C[S])NCF", "bond_dissociation_enthalpy_ev": 3.269}
{"bond": "C-C", "radicals_formed": "[CH2]SC + O=[C]NCF", "bond_dissociation_enthalpy_ev": 3.576}
{"bond": "C-H", "radicals_formed": "CS[CH]C(=O)NCF + [H]", "bond_dissociation_enthalpy_ev": 3.875}
{"bond": "C-H", "radicals_formed": "[CH2]SCC(=O)NCF + [H]", "bond_dissociation_enthalpy_ev": 4.141}
{"bond": "C-N", "radicals_formed": "CSC[C]=O + [NH]CF", "bond_dissociation_enthalpy_ev": 4.235}
{"bond": "C-H", "radicals_formed": "CSCC(=O)N[CH]F + [H]", "bond_dissociation_enthalpy_ev": 4.304}
{"bond": "C-N", "radicals_formed": "CSCC([NH])=O + [CH2]F", "bond_dissociation_enthalpy_ev": 4.454}
{"bond": "C-F", "radicals_formed": "[CH2]NC(=O)CSC + [F]", "bond_dissociation_enthalpy_ev": 4.737}
{"bond": "N-H", "radicals_formed": "CSCC(=O)[N]CF + [H]", "bond_dissociation_enthalpy_ev": 4.813}

**CCCN(C)C(=O)CCl**

{"bond": "C-Cl", "radicals_formed": "[CH2]C(=O)N(C)CCC + [Cl]", "bond_dissociation_enthalpy_ev": 3.416}
{"bond": "C-C", "radicals_formed": "CCCN(C)[C]=O + [CH2]Cl", "bond_dissociation_enthalpy_ev": 3.520}
{"bond": "C-C", "radicals_formed": "[CH2]C + [CH2]N(C)C(=O)CCl", "bond_dissociation_enthalpy_ev": 3.562}
{"bond": "C-N", "radicals_formed": "CCC[N]C(=O)CCl + [CH3]", "bond_dissociation_enthalpy_ev": 3.849}
{"bond": "C-N", "radicals_formed": "[CH2]CC + C[N]C(=O)CCl", "bond_dissociation_enthalpy_ev": 3.918}
{"bond": "C-N", "radicals_formed": "CCC[N]C + O=[C]CCl", "bond_dissociation_enthalpy_ev": 3.931}
{"bond": "C-C", "radicals_formed": "[CH3] + [CH2]CN(C)C(=O)CCl", "bond_dissociation_enthalpy_ev": 3.932}
{"bond": "C-H", "radicals_formed": "[CH2]N(CCC)C(=O)CCl + [H]", "bond_dissociation_enthalpy_ev": 4.008}
{"bond": "C-H", "radicals_formed": "CC[CH]N(C)C(=O)CCl + [H]", "bond_dissociation_enthalpy_ev": 4.068}
{"bond": "C-H", "radicals_formed": "CCCN(C)C(=O)[CH]Cl + [H]", "bond_dissociation_enthalpy_ev": 4.078}
{"bond": "C-H", "radicals_formed": "C[CH]CN(C)C(=O)CCl + [H]", "bond_dissociation_enthalpy_ev": 4.280}
{"bond": "C-H", "radicals_formed": "[CH2]CCN(C)C(=O)CCl + [H]", "bond_dissociation_enthalpy_ev": 4.422}

**CN(C)c1nc(C2CC2)co1**

{"bond": "C-N", "radicals_formed": "[CH3] + C[N]c1nc(C2CC2)co1", "bond_dissociation_enthalpy_ev": 2.982}
{"bond": "C-H", "radicals_formed": "[CH2]N(C)c1nc(C2CC2)co1 + [H]", "bond_dissociation_enthalpy_ev": 4.115}
{"bond": "C-H", "radicals_formed": "CN(C)c1nc([C]2CC2)co1 + [H]", "bond_dissociation_enthalpy_ev": 4.336}
{"bond": "C-N", "radicals_formed": "C[N]C + [c]1nc(C2CC2)co1", "bond_dissociation_enthalpy_ev": 4.669}
{"bond": "C-H", "radicals_formed": "CN(C)c1nc(C2[CH]C2)co1 + [H]", "bond_dissociation_enthalpy_ev": 4.787}
{"bond": "C-C", "radicals_formed": "CN(C)c1n[c]co1 + [CH]1CC1", "bond_dissociation_enthalpy_ev": 5.243}
{"bond": "C-H", "radicals_formed": "CN(C)c1nc(C2CC2)[c]o1 + [H]", "bond_dissociation_enthalpy_ev": 5.268}

**O=C(O)CCc1ccncc1**

{"bond": "C-C", "radicals_formed": "[CH2]C(=O)O + [CH2]c1ccncc1", "bond_dissociation_enthalpy_ev": 3.256}
{"bond": "C-H", "radicals_formed": "O=C(O)C[CH]c1ccncc1 + [H]", "bond_dissociation_enthalpy_ev": 3.864}
{"bond": "C-C", "radicals_formed": "O=[C]O + [CH2]Cc1ccncc1", "bond_dissociation_enthalpy_ev": 4.057}
{"bond": "C-H", "radicals_formed": "O=C(O)[CH]Cc1ccncc1 + [H]", "bond_dissociation_enthalpy_ev": 4.097}
{"bond": "C-C", "radicals_formed": "[CH2]CC(=O)O + [c]1ccncc1", "bond_dissociation_enthalpy_ev": 4.457}
{"bond": "C-H", "radicals_formed": "O=C(O)CCc1c[c]ncc1 + [H]", "bond_dissociation_enthalpy_ev": 4.650}
{"bond": "C-O", "radicals_formed": "O=[C]CCc1ccncc1 + [OH]", "bond_dissociation_enthalpy_ev": 4.754}
{"bond": "O-H", "radicals_formed": "[O]C(=O)CCc1ccncc1 + [H]", "bond_dissociation_enthalpy_ev": 4.781}
{"bond": "C-H", "radicals_formed": "O=C(O)CCc1[c]cncc1 + [H]", "bond_dissociation_enthalpy_ev": 4.893}

**CCOC(F)(F)F**

{"bond": "C-C", "radicals_formed": "[CH3] + [CH2]OC(F)(F)F", "bond_dissociation_enthalpy_ev": 3.990}
{"bond": "C-H", "radicals_formed": "C[CH]OC(F)(F)F + [H]", "bond_dissociation_enthalpy_ev": 4.286}
{"bond": "C-O", "radicals_formed": "[CH2]C + [O]C(F)(F)F", "bond_dissociation_enthalpy_ev": 4.316}
{"bond": "C-H", "radicals_formed": "[CH2]COC(F)(F)F + [H]", "bond_dissociation_enthalpy_ev": 4.477}
{"bond": "C-O", "radicals_formed": "CC[O] + F[C](F)F", "bond_dissociation_enthalpy_ev": 4.578}
{"bond": "C-F", "radicals_formed": "CCO[C](F)F + [F]", "bond_dissociation_enthalpy_ev": 5.562}

**CC(=O)OC1CCCC(C(N)=O)O1**

{"bond": "C-C", "radicals_formed": "CC(=O)OC1CCC[CH]O1 + N[C]=O", "bond_dissociation_enthalpy_ev": 3.839}
{"bond": "C-H", "radicals_formed": "CC(=O)OC1CCC[C](C(N)=O)O1 + [H]", "bond_dissociation_enthalpy_ev": 3.934}
{"bond": "C-O", "radicals_formed": "CC([O])=O + NC(=O)C1CCC[CH]O1", "bond_dissociation_enthalpy_ev": 4.006}
{"bond": "C-C", "radicals_formed": "[CH3] + NC(=O)C1CCCC(O[C]=O)O1", "bond_dissociation_enthalpy_ev": 4.165}
{"bond": "C-H", "radicals_formed": "CC(=O)O[C]1CCCC(C(N)=O)O1 + [H]", "bond_dissociation_enthalpy_ev": 4.168}
{"bond": "C-O", "radicals_formed": "C[C]=O + NC(=O)C1CCCC([O])O1", "bond_dissociation_enthalpy_ev": 4.263}
{"bond": "C-H", "radicals_formed": "[CH2]C(=O)OC1CCCC(C(N)=O)O1 + [H]", "bond_dissociation_enthalpy_ev": 4.276}
{"bond": "C-H", "radicals_formed": "CC(=O)OC1C[CH]CC(C(N)=O)O1 + [H]", "bond_dissociation_enthalpy_ev": 4.324}
{"bond": "C-H", "radicals_formed": "CC(=O)OC1CC[CH]C(C(N)=O)O1 + [H]", "bond_dissociation_enthalpy_ev": 4.378}
{"bond": "C-H", "radicals_formed": "CC(=O)OC1[CH]CCC(C(N)=O)O1 + [H]", "bond_dissociation_enthalpy_ev": 4.436}
{"bond": "C-N", "radicals_formed": "CC(=O)OC1CCCC([C]=O)O1 + [NH2]", "bond_dissociation_enthalpy_ev": 4.494}
{"bond": "N-H", "radicals_formed": "CC(=O)OC1CCCC(C([NH])=O)O1 + [H]", "bond_dissociation_enthalpy_ev": 5.023}

**OCCc1ccc(O)s1**

{"bond": "O-H", "radicals_formed": "[O]c1ccc(CCO)s1 + [H]", "bond_dissociation_enthalpy_ev": 3.032}
{"bond": "C-C", "radicals_formed": "[CH2]O + [CH2]c1ccc(O)s1", "bond_dissociation_enthalpy_ev": 3.136}
{"bond": "C-H", "radicals_formed": "OC[CH]c1ccc(O)s1 + [H]", "bond_dissociation_enthalpy_ev": 3.748}
{"bond": "C-H", "radicals_formed": "O[CH]Cc1ccc(O)s1 + [H]", "bond_dissociation_enthalpy_ev": 4.127}
{"bond": "C-O", "radicals_formed": "[OH] + [CH2]Cc1ccc(O)s1", "bond_dissociation_enthalpy_ev": 4.155}
{"bond": "O-H", "radicals_formed": "[O]CCc1ccc(O)s1 + [H]", "bond_dissociation_enthalpy_ev": 4.614}
{"bond": "C-C", "radicals_formed": "[CH2]CO + Oc1cc[c]s1", "bond_dissociation_enthalpy_ev": 4.755}
{"bond": "C-O", "radicals_formed": "OCCc1cc[c]s1 + [OH]", "bond_dissociation_enthalpy_ev": 4.792}
{"bond": "C-H", "radicals_formed": "OCCc1[c]cc(O)s1 + [H]", "bond_dissociation_enthalpy_ev": 4.992}
{"bond": "C-H", "radicals_formed": "OCCc1c[c]c(O)s1 + [H]", "bond_dissociation_enthalpy_ev": 5.044}